**Bond lengths and angles of NC(=O)[C@@H]1CCCC[C@@H]1C(N)=O (calculated, isolated molecules, atoms numbered as in the SMILES, hydrogens last)**

bond,length (Å)
N1-C2,1.351
C2=O3,1.223
C2-C4,1.522
C4-C5,1.527
C5-C6,1.526
C6-C7,1.523
C7-C8,1.526
C8-C9,1.531
C9-C10,1.525
C10-N11,1.359
C10=O12,1.220
C9-C4,1.545
N1-H13,1.004
N1-H14,1.001
C4-H15,1.096
C5-H16,1.094
C5-H17,1.093
C6-H18,1.090
C6-H19,1.095
C7-H20,1.091
C7-H21,1.088
C8-H22,1.090
C8-H23,1.094
C9-H24,1.090
N11-H25,1.004
N11-H26,1.006

angle,value (degrees)
N1-C2-O3,121.6
N1-C2-C4,117.2
O3-C2-C4,121.2
C2-C4-C5,116.5
C2-C4-C9,110.0
C5-C4-C9,111.7
C4-C5-C6,110.1
C5-C6-C7,111.2
C6-C7-C8,111.3
C7-C8-C9,114.0
C8-C9-C10,112.2
C8-C9-C4,110.1
C10-C9-C4,111.1
C9-C10-N11,114.3